Reaction enthalpies from bond strengths (computed, gas phase, 298.15 K, bond dissociation enthalpies in kJ/mol, ±2 kJ/mol)

NC=CC=Cc1ccc([N+](=O)[O-])cc1 + methane (C) → Cc1ccc(C=CC=CN)cc1 + O=[NH+][O-]
Broken: C-N in NC=CC=Cc1ccc([N+](=O)[O-])cc1 313.3, C-H in methane (C) 438.0
Formed: C-C in Cc1ccc(C=CC=CN)cc1 432.1, N-H in O=[NH+][O-] 294.5
ΔH = 751.3 - 726.6 = 24.7 kJ/mol

BrC=CC=CC1CO1 + methane (C) → methyloxirane (CC1CO1) + C=CC=CBr
Broken: C-C in BrC=CC=CC1CO1 456.5, C-H in methane (C) 438.0
Formed: C-C in methyloxirane (CC1CO1) 404.7, C-H in C=CC=CBr 467.6
ΔH = 894.5 - 872.3 = 22.2 kJ/mol

C#CC=CC=CC=C + hydrogen ([H][H]) → ethylene (C=C) + C#CC=CC=C
Broken: C-C in C#CC=CC=CC=C 492.8, H-H in hydrogen ([H][H]) 435.4
Formed: C-H in ethylene (C=C) 462.1, C-H in C#CC=CC=C 467.4
ΔH = 928.2 - 929.5 = -1.3 kJ/mol